# Geometry of OCC[C@@H]1C=CCCC1, C8H14O, computed (isolated molecules, Å, at the energy minimum)

Rotational constants (GHz): 3.498, 0.930, 0.813

23
C8H14O
O 1.764 -0.383 -2.621
C 1.960 0.693 -1.710
C 0.602 1.145 -1.218
C -0.209 0.046 -0.529
C -1.552 0.592 -0.126
C -2.137 0.358 1.051
C -1.543 -0.538 2.100
C -0.420 -1.393 1.524
C 0.519 -0.542 0.677
H 2.619 -0.658 -2.953
H 2.582 0.373 -0.869
H 2.465 1.527 -2.204
H 0.747 1.977 -0.523
H 0.035 1.530 -2.069
H -0.362 -0.751 -1.263
H -2.055 1.227 -0.848
H -3.090 0.824 1.269
H -1.163 0.069 2.928
H -2.324 -1.171 2.524
H -0.850 -2.178 0.897
H 0.128 -1.887 2.326
H 0.912 0.276 1.291
H 1.371 -1.136 0.344